## Deprotonation enthalpies (calculated, gas phase, 298.15 K, machine-learned potential, ±0.5 kcal/mol)

### NC(=O)CNS(=O)(=O)c1cccc(F)c1

ion formed: atom; deprotonation enthalpy (kcal/mol)
- NC(=O)C[N-]S(=O)(=O)c1cccc(F)c1: N; 329.5
- [NH-]C(=O)CNS(=O)(=O)c1cccc(F)c1: N; 338.8
- NC(=O)[CH-]NS(=O)(=O)c1cccc(F)c1: C; 351.8

### CS(=O)(=O)C1=CCCC1c1cccs1

- [CH2-]S(=O)(=O)C1=CCCC1c1cccs1: C; 365.2

### COC(=O)CC(C)C(C)=O

- COC(=O)[CH-]C(C)C(C)=O: C; 364.3
- [CH2-]C(=O)C(C)CC(=O)OC: C; 364.4
- COC(=O)C[C-](C)C(C)=O: C; 365.5

### COC(=O)C1CCCC(S)O1

- COC(=O)C1CCCC([S-])O1: S; 343.5
- COC(=O)[C-]1CCCC(S)O1: C; 365.2

### CC(=O)CC(CCC=O)S(C)(=O)=O

- CC(=O)[CH-]C(CCC=O)S(C)(=O)=O: C; 342.7
- CC(=O)CC(C[CH-]C=O)S(C)(=O)=O: C; 345.3
- [CH2-]C(=O)CC(CCC=O)S(C)(=O)=O: C; 351.5
- [CH2-]S(=O)(=O)C(CCC=O)CC(C)=O: C; 358.8
- CC(=O)C[C-](CCC=O)S(C)(=O)=O: C; 359.4

### O=C1NC(=O)C(O)N1

- O=C1[N-]C(=O)C(O)N1: N; 335.0
- O=C1[N-]C(O)C(=O)N1: N; 341.3
- O=C1NC(=O)C([O-])N1: O; 347.2
- O=c1[nH]c(=O)[c-](O)[nH]1: C; 361.7

### N#CCCC(=O)C=C[SiH3]

- N#C[CH-]CC(=O)C=C[SiH3]: C; 355.0

### NC(=O)C(F)NC(=O)c1ccccc1

- NC(=O)C(F)[N-]C(=O)c1ccccc1: N; 335.5
- [NH-]C(=O)C(F)NC(=O)c1ccccc1: N; 344.2
- NC(=O)[C-](F)NC(=O)c1ccccc1: C; 364.0

### C#CC(C)CCl

- [C-]#CC(C)CCl: C; 372.4